Calculated isomers (isolated molecules, 298.15 K):

**C8H10N2S (±0.009 eV)**

isomer: relative enthalpy (eV)
- C/N=C(/S)Cc1ccncc1: 0.155
- C/N=C(\S)Cc1ccncc1: 0.000

**C4H9NO3S (±0.018 eV)**

- C[S@@](=O)CCC[N+](=O)[O-]: 3.123
- CS(=O)(=O)[C@@H](C=O)CN: 0.533
- NS(=O)(=O)[C@@H]1CCCO1: 0.226
- COCN(SC)C(=O)O: 0.000

**C7H11NO2 (±0.009 eV)**

- N[C@@H]1C[C@@H](C2CC2)OC1=O: 0.030
- N[C@@H]1C[C@H](C2CC2)OC1=O: 0.000

**C6H8BrNO2 (±0.02 eV)**

- C=C(Br)CO/C=C\C(N)=O: 1.963
- C=C[C@@H](Br)O/C=C/C(N)=O: 1.895
- O=C[C@@H]1CCN(Br)C(=O)C1: 1.810
- N[C@@](O)(Br)Cc1ccco1: 1.334
- CC(=O)C[C@@](O)(C#N)CBr: 1.303
- CC(=O)NCC(=O)/C=C/Br: 1.196
- NC(=O)C/C=C\C(=O)CBr: 1.018
- COC(=O)C[C@@H](Br)CC#N: 0.943
- CC[C@@H]1C(=O)NC(=O)[C@H]1Br: 0.000

**C7H15NOS (±0.009 eV)**

- C[C@@H]1N[C@@H](CCO)CCS1: 0.192
- C[C@@H]1N[C@H](CCO)CCS1: 0.000

**C4H8SSi (±0.013 eV)**

- CSC=C=C[SiH3]: 1.167
- CSCC#C[SiH3]: 1.040
- CC#CC[SiH2]S: 0.000